Conformers, calculated (gas phase, atoms numbered as in the SMILES, hydrogens last, from a machine-learned potential, ±0.4 kJ/mol):

**C=C(C)/C(O)=C/C(=O)CCOC**

conformer: shape | relative energy (kJ/mol)
1: C1-C2-C4-O5 0°; C2-C4-O5-H18 -179°; C4-C6-C7-O8 0°; C6-C7-C9-C10 126°; C7-C9-C10-O11 -67°; hydrogen bond O5-H···O8 1.63 Å | 0.0
2: C1-C2-C4-O5 -1°; C2-C4-O5-H18 180°; C4-C6-C7-O8 -1°; C6-C7-C9-C10 177°; C7-C9-C10-O11 179°; hydrogen bond O5-H···O8 1.65 Å | 0.5
3: C1-C2-C4-O5 0°; C2-C4-O5-H18 180°; C4-C6-C7-O8 0°; C6-C7-C9-C10 93°; C7-C9-C10-O11 -179°; hydrogen bond O5-H···O8 1.63 Å | 3.8
4: C1-C2-C4-O5 0°; C2-C4-O5-H18 -180°; C4-C6-C7-O8 -1°; C6-C7-C9-C10 -68°; C7-C9-C10-O11 -49°; hydrogen bond O5-H···O8 1.64 Å | 5.9
5: C1-C2-C4-O5 0°; C2-C4-O5-H18 -180°; C4-C6-C7-O8 0°; C6-C7-C9-C10 164°; C7-C9-C10-O11 -178°; hydrogen bond O5-H···O8 1.65 Å | 7.5

**C=C(C)/C(O)=C/C(=O)CCl**

1: C1-C2-C4-O5 0°; C2-C4-O5-H16 -180°; C4-C6-C7-O8 0°; C6-C7-C9-Cl10 -1°; hydrogen bond O5-H···O8 1.64 Å | 0.0
2: C1-C2-C4-O5 156°; C2-C4-O5-H16 180°; C4-C6-C7-O8 2°; C6-C7-C9-Cl10 10°; hydrogen bond O5-H···O8 1.62 Å | 6.4

**C=C(C)/C(O)=C\C(=O)CN(C)C**

1: C1-C2-C4-O5 63°; C2-C4-O5-H18 -1°; C4-C6-C7-O8 1°; C6-C7-C9-N10 36°; C7-C9-N10-C11 -169° | 0.0
2: C1-C2-C4-O5 61°; C2-C4-O5-H18 0°; C4-C6-C7-O8 4°; C6-C7-C9-N10 40°; C7-C9-N10-C11 68° | 0.0
3: C1-C2-C4-O5 65°; C2-C4-O5-H18 -2°; C4-C6-C7-O8 0°; C6-C7-C9-N10 -38°; C7-C9-N10-C11 171° | 0.2
4: C1-C2-C4-O5 61°; C2-C4-O5-H18 -178°; C4-C6-C7-O8 2°; C6-C7-C9-N10 38°; C7-C9-N10-C11 69° | 3.7
5: C1-C2-C4-O5 -69°; C2-C4-O5-H18 180°; C4-C6-C7-O8 2°; C6-C7-C9-N10 39°; C7-C9-N10-C11 -169° | 3.9

**C=C(C)/C(O)=C\C(=O)CNC(C)=O**

1: C1-C2-C4-O5 64°; C2-C4-O5-H19 -1°; C4-C6-C7-O8 1°; C6-C7-C9-N10 -179°; C7-C9-N10-C11 -173° | 0.0
2: C1-C2-C4-O5 61°; C2-C4-O5-H19 0°; C4-C6-C7-O8 7°; C6-C7-C9-N10 173°; C7-C9-N10-C11 -74° | 7.1
3: C1-C2-C4-O5 132°; C2-C4-O5-H19 177°; C4-C6-C7-O8 145°; C6-C7-C9-N10 160°; C7-C9-N10-C11 -117° | 9.2
4: C1-C2-C4-O5 126°; C2-C4-O5-H19 177°; C4-C6-C7-O8 145°; C6-C7-C9-N10 169°; C7-C9-N10-C11 -147° | 9.5

**C=C(C)/C(O)=C/C(=O)CS**

1: C1-C2-C4-O5 0°; C2-C4-O5-H16 -180°; C4-C6-C7-O8 0°; C6-C7-C9-S10 78°; C7-C9-S10-H20 60°; hydrogen bond O5-H···O8 1.66 Å | 0.0
2: C1-C2-C4-O5 150°; C2-C4-O5-H16 180°; C4-C6-C7-O8 0°; C6-C7-C9-S10 80°; C7-C9-S10-H20 59°; hydrogen bond O5-H···O8 1.64 Å | 6.6
3: C1-C2-C4-O5 0°; C2-C4-O5-H16 180°; C4-C6-C7-O8 0°; C6-C7-C9-S10 54°; C7-C9-S10-H20 -174°; hydrogen bond O5-H···O8 1.65 Å | 7.6
4: C1-C2-C4-O5 -151°; C2-C4-O5-H16 180°; C4-C6-C7-O8 0°; C6-C7-C9-S10 82°; C7-C9-S10-H20 -67°; hydrogen bond O5-H···O8 1.63 Å | 10.7

**C=C(C)/C(O)=C\C(=O)CS**

1: C1-C2-C4-O5 64°; C2-C4-O5-H16 -1°; C4-C6-C7-O8 2°; C6-C7-C9-S10 178°; C7-C9-S10-H20 5° | 0.0
2: C1-C2-C4-O5 -69°; C2-C4-O5-H16 3°; C4-C6-C7-O8 3°; C6-C7-C9-S10 76°; C7-C9-S10-H20 -68° | 4.6
3: C1-C2-C4-O5 132°; C2-C4-O5-H16 177°; C4-C6-C7-O8 147°; C6-C7-C9-S10 138°; C7-C9-S10-H20 43° | 4.6
4: C1-C2-C4-O5 130°; C2-C4-O5-H16 177°; C4-C6-C7-O8 145°; C6-C7-C9-S10 -96°; C7-C9-S10-H20 -56° | 6.7
5: C1-C2-C4-O5 61°; C2-C4-O5-H16 1°; C4-C6-C7-O8 4°; C6-C7-C9-S10 62°; C7-C9-S10-H20 -173° | 7.9